Heats of reaction (calculated, isolated molecules, 298.15 K, from a machine-learned potential, ±2 kJ/mol)

reaction,heat of reaction (kJ/mol),ΔG (kJ/mol),log10 K
CSC(C)N=[N+]=[N-] + C (methane) → CC (ethane) + CSCN=[N+]=[N-],25.7,21.5,-3.8
CSC(C)N=[N+]=[N-] + [H][H] (hydrogen) → CSC(C)N + N#N (nitrogen),-321.8,-329.2,57.7
CSCCN=[N+]=[N-] + C#C (acetylene) → CSCCn1ccnn1,-282.5,-228.1,40.0
CSCCN=[N+]=[N-] + C (methane) → CCN=[N+]=[N-] + CSC (dimethyl sulfide),11.1,2.6,-0.5